Computed isomers (isolated molecules, 298.15 K)

C2H9NSi (±0.2 kcal/mol)

isomer: relative enthalpy (kcal/mol)
C[C@@H](N)[SiH3]: 30.2
NCC[SiH3]: 28.3
C[SiH2]CN: 21.5
CC[SiH2]N: 0.0

C4H10N4O3 (±0.5 kcal/mol)

NN[C@@H]1OCNC[C@H]1[N+](=O)[O-]: 46.3
NCCNC(=O)[C@@H](N)[N+](=O)[O-]: 8.2
NC[C@@H](N)C(=O)NC[N+](=O)[O-]: 4.9
NCCNC(=O)NC[N+](=O)[O-]: 0.0

C5H3ClFN (±0.4 kcal/mol)

Fc1cnccc1Cl: 9.9
Fc1ccncc1Cl: 8.7
Fc1cncc(Cl)c1: 8.7
Fc1ccc(Cl)nc1: 6.8
Fc1ccnc(Cl)c1: 4.5
Fc1ccc(Cl)cn1: 2.3
Fc1cc(Cl)ccn1: 1.2
Fc1cccc(Cl)n1: 0.0

C10H21NO4S2 (±0.7 kcal/mol)

CN(C)[C@@H]1CC[C@@H](S(C)(=O)=O)C[C@H]1S(C)(=O)=O: 9.3
CCO[C@@H](CO)C[C@@H]1CS[C@H](C)[C@H]1S(N)(=O)=O: 0.0